## Calculated bond dissociation enthalpies (gas phase, 298.15 K, some bonds left out, ±2 kJ/mol)

### C1CNSC2CCCSC2C1

bond  radicals formed                           bond dissociation enthalpy (kJ/mol)
N-H   C1C[N]SC2CCCSC2C1 + [H] (hydrogen atom)   352.5
C-H   C1CSC2CCCNS[C]2C1 + [H] (hydrogen atom)   375.6
C-H   C1CNSC2CCCS[C]2C1 + [H] (hydrogen atom)   376.6
C-H   [CH]1CCC2SCCCC2SN1 + [H] (hydrogen atom)  378.3
C-H   [CH]1CCC2SNCCCC2S1 + [H] (hydrogen atom)  390.7
C-H   [CH]1CNSC2CCCSC2C1 + [H] (hydrogen atom)  397.2
C-H   [CH]1CCNSC2CCCSC12 + [H] (hydrogen atom)  404.9
C-H   [CH]1CSC2CCCNSC2C1 + [H] (hydrogen atom)  413.2
C-H   [CH]1CCSC2CCCNSC12 + [H] (hydrogen atom)  415.9

### C1CNc2n[nH]nc2C1

bond  radicals formed                            bond dissociation enthalpy (kJ/mol)
C-H   [CH]1CCNc2n[nH]nc21 + [H] (hydrogen atom)  369.0
N-H   C1C[N]c2n[nH]nc2C1 + [H] (hydrogen atom)   369.8
N-H   C1CNC2=N[N]N=C2C1 + [H] (hydrogen atom)    380.9
C-H   [CH]1CCc2n[nH]nc2N1 + [H] (hydrogen atom)  383.5
C-H   [CH]1CNc2n[nH]nc2C1 + [H] (hydrogen atom)  419.6

### C1CNc2nnoc2C1

bond  radicals formed                         bond dissociation enthalpy (kJ/mol)
C-H   [CH]1CCNc2nnoc21 + [H] (hydrogen atom)  346.6
C-H   [CH]1CCc2onnc2N1 + [H] (hydrogen atom)  385.2
C-H   [CH]1CNc2nnoc2C1 + [H] (hydrogen atom)  420.5

### C1CNc2nonc2C1

bond  radicals formed                         bond dissociation enthalpy (kJ/mol)
C-H   [CH]1CCNc2nonc21 + [H] (hydrogen atom)  371.5
N-H   C1C[N]c2nonc2C1 + [H] (hydrogen atom)   384.0
C-H   [CH]1CCc2nonc2N1 + [H] (hydrogen atom)  385.0
C-H   [CH]1CNc2nonc2C1 + [H] (hydrogen atom)  420.9

### C1CNc2snnc2C1

bond  radicals formed                         bond dissociation enthalpy (kJ/mol)
N-H   C1C[N]c2snnc2C1 + [H] (hydrogen atom)   354.3
C-H   [CH]1CCNc2snnc21 + [H] (hydrogen atom)  369.0
C-H   [CH]1CCc2nnsc2N1 + [H] (hydrogen atom)  383.0
C-H   [CH]1CNc2snnc2C1 + [H] (hydrogen atom)  419.3

### C1COC2CCC2C1

bond  radicals formed                        bond dissociation enthalpy (kJ/mol)
C-H   [CH]1CCC2CCC2O1 + [H] (hydrogen atom)  398.8
C-H   [CH]1CCOC2CCC12 + [H] (hydrogen atom)  405.6
C-H   C1CO[C]2CCC2C1 + [H] (hydrogen atom)   408.0
C-H   C1COC2CC[C]2C1 + [H] (hydrogen atom)   416.2
C-H   [CH]1COC2CCC2C1 + [H] (hydrogen atom)  417.5
C-H   [CH]1CC2OCCCC12 + [H] (hydrogen atom)  424.4
C-H   [CH]1CC2CCCOC12 + [H] (hydrogen atom)  424.6